# Heats of reaction, computed (isolated molecules, 298.15 K, ±3 kJ/mol)

| reaction | type | ΔH (kJ/mol) |
| --- | --- | --- |
| CC(C)c1ccc(CO)cc1C(C)(C)C + ClCl ⇌ CC(C)c1ccc(C(O)Cl)cc1C(C)(C)C + Cl | chlorination of a saturated carbon | -139.8 |
| CC(C)c1ccc(CO)cc1C(C)(C)C + ClCl ⇌ CC(C)(C)c1cc(CO)ccc1C(C)(C)Cl + Cl | chlorination of a saturated carbon | -70.2 |
| CC(C)c1ccc(CO)cc1C(C)(C)C + O[N+](=O)[O-] ⇌ CC(C)c1cc([N+](=O)[O-])c(CO)cc1C(C)(C)C + O | nitration of the aromatic ring with nitric acid | -131.8 |
| CC(C)c1ccc(CO)cc1C(C)(C)C + ClCl ⇌ CC(C)c1cc(Cl)c(CO)cc1C(C)(C)C + Cl | chlorination of the aromatic ring | -128.5 |
| COCC(C#N)SC + C ⇌ COC + CSC(C)C#N | exchange of groups with methane | 17.0 |
| COCC(C#N)SC + ClCl ⇌ CSC(C#N)COCCl + Cl | chlorination of a saturated carbon | -132.7 |
| COCC(C#N)SC + O ⇌ COCC(SC)C(N)=O | addition of water to the C≡N bond | -87.2 |
| COCC(C#N)SC + OO ⇌ COCC(C#N)S(C)=O + O | oxidation of the sulfur atom with hydrogen peroxide | -217.3 |
| CC(=O)Oc1cscc1S + O ⇌ CC(=O)O + Oc1cscc1S | hydrolysis of the C(=O)-O bond | -10.9 |
| CC(=O)Oc1cscc1S + ClCl ⇌ CC(=O)Oc1c(S)csc1Cl + Cl | chlorination of the aromatic ring | -102.8 |
| CC(=O)Oc1cscc1S + ClCl ⇌ CC(=O)Oc1csc(Cl)c1S + Cl | chlorination of the aromatic ring | -105.0 |
| CC(=O)Oc1cscc1S + O[N+](=O)[O-] ⇌ CC(=O)Oc1c(S)csc1[N+](=O)[O-] + O | nitration of the aromatic ring with nitric acid | -97.9 |